Enthalpies of isomers of C4H6O4, computed (isolated molecules, 298.15 K, machine-learned potential, ±0.8 kJ/mol):

isomer	enthalpy above the lowest of these (kJ/mol)
C1OO[C@@H]([C@@H]2CO2)O1	0
C1OO[C@@H]([C@H]2CO2)O1	1